Computed heats of reaction (gas phase, 298.15 K, machine-learned potential, ±4 kJ/mol):

reaction	type	reaction enthalpy (kJ/mol)
COC(=O)c1cccc(C(=O)OC)n1 + chlorine, ClCl ⇌ COC(=O)c1ccc(Cl)c(C(=O)OC)n1 + hydrogen chloride, Cl	chlorination of the aromatic ring	-100
COC(=O)c1cccc(C(=O)OC)n1 + chlorine, ClCl ⇌ COC(=O)c1cccc(C(=O)OCCl)n1 + hydrogen chloride, Cl	chlorination of a saturated carbon	-117
COC(=O)c1cccc(C(C)C)n1 + nitric acid, O[N+](=O)[O-] ⇌ COC(=O)c1nc(C(C)C)ccc1[N+](=O)[O-] + water, O	nitration of the aromatic ring with nitric acid	-97
COC(=O)c1cccc(C(C)C)n1 + nitric acid, O[N+](=O)[O-] ⇌ COC(=O)c1cc([N+](=O)[O-])cc(C(C)C)n1 + water, O	nitration of the aromatic ring with nitric acid	-116
COC(=O)c1cccc(C(F)(F)F)n1 + water, O ⇌ methanol, CO + O=C(O)c1cccc(C(F)(F)F)n1	hydrolysis of the C(=O)-O bond	11